**Computed vibrations (isolated molecules, harmonic)**

C1CC[C@H]2NCC[C@@H](Cc3nnns3)[C@H]2NC1, C11H19N5S:

Frequencies (harmonic, cm-1): 21, 37, 58, 88, 124, 160, 164, 225, 260, 275, 294, 307, 312, 329, 374, 417, 456, 469, 510, 540, 571, 586, 601, 638, 661, 706, 717, 760, 767, 806, 813, 863, 873, 891, 910, 936, 947, 969, 984, 989, 1015, 1040, 1051, 1061, 1092, 1100, 1118, 1132, 1149, 1162, 1172, 1197, 1215, 1233, 1237, 1260, 1270, 1272, 1288, 1305, 1316, 1321, 1357, 1363, 1372, 1376, 1380, 1384, 1392, 1400, 1405, 1409, 1417, 1467, 1476, 1478, 1483, 1490, 1496, 1496, 1498, 1500, 1504, 2999, 3009, 3010, 3013, 3025, 3026, 3029, 3030, 3048, 3050, 3060, 3063, 3073, 3078, 3087, 3091, 3117, 3495, 3511
Zero-point energy: 195.0 kcal/mol
Entropy at 298.15 K (vibrations below 60 cm^-1 counted as 60): 511.2 J/(mol K)
Rotational constants (GHz): 0.646, 0.323, 0.256

O=CC1=CCC[C@H]1c1ccc(F)cc1, C12H11FO:

Frequencies (harmonic, cm-1): 21, 63, 90, 139, 153, 204, 218, 286, 302, 373, 412, 421, 447, 495, 524, 579, 641, 672, 721, 735, 769, 821, 825, 843, 844, 875, 916, 936, 958, 974, 982, 1017, 1035, 1042, 1060, 1116, 1162, 1177, 1180, 1225, 1256, 1265, 1266, 1297, 1322, 1324, 1330, 1366, 1380, 1410, 1450, 1486, 1505, 1552, 1643, 1658, 1669, 1736, 2936, 3030, 3063, 3074, 3085, 3122, 3186, 3187, 3194, 3214, 3216
Zero-point energy: 125.0 kcal/mol
Entropy at 298.15 K (vibrations below 60 cm^-1 counted as 60): 449.9 J/(mol K)
Rotational constants (GHz): 1.235, 0.455, 0.376

C=C[C@H](OC/C=C\C(F)(F)F)c1ccccc1, C13H13F3O:

Frequencies (harmonic, cm-1): 11, 20, 28, 46, 64, 86, 104, 138, 165, 227, 238, 251, 310, 322, 353, 409, 442, 468, 509, 523, 564, 572, 584, 619, 632, 694, 712, 722, 748, 777, 844, 858, 862, 931, 948, 968, 986, 991, 994, 1008, 1018, 1018, 1036, 1049, 1070, 1098, 1122, 1166, 1173, 1175, 1194, 1196, 1228, 1243, 1280, 1288, 1298, 1320, 1344, 1354, 1374, 1407, 1445, 1462, 1489, 1510, 1530, 1636, 1652, 1693, 1725, 2969, 3000, 3052, 3158, 3168, 3172, 3180, 3180, 3189, 3198, 3208, 3218, 3257
Zero-point energy: 146.2 kcal/mol
Entropy at 298.15 K (vibrations below 60 cm^-1 counted as 60): 542.2 J/(mol K)
Rotational constants (GHz): 0.721, 0.226, 0.194

CS(=O)(=O)COc1ccccc1, C8H10O3S:

Frequencies (harmonic, cm-1): 33, 42, 86, 164, 176, 201, 248, 276, 331, 347, 420, 450, 484, 506, 540, 566, 623, 696, 703, 768, 785, 800, 839, 914, 947, 971, 982, 1001, 1005, 1019, 1046, 1101, 1108, 1171, 1176, 1198, 1234, 1291, 1332, 1338, 1356, 1359, 1386, 1456, 1465, 1468, 1493, 1533, 1642, 1649, 3056, 3064, 3129, 3172, 3180, 3187, 3195, 3207, 3214, 3224
Zero-point energy: 107.7 kcal/mol
Entropy at 298.15 K (vibrations below 60 cm^-1 counted as 60): 440.8 J/(mol K)
Rotational constants (GHz): 2.202, 0.444, 0.408